Calculated electron affinities of radicals (isolated molecules, 298.15 K, machine-learned potential, ±0.6 kcal/mol)

radical                               anion                                  electron affinity (kcal/mol)
C=CC1CCC(c2ccccc2)C([S])C1            C=CC1CCC(c2ccccc2)C([S-])C1            54.6
[CH2]C(=O)C1CC(C(=O)O)CCC1S(C)(=O)=O  [CH2-]C(=O)C1CC(C(=O)O)CCC1S(C)(=O)=O  60.7
CC(=O)[C]1CC(C(=O)O)CCC1S(C)(=O)=O    CC(=O)[C-]1CC(C(=O)O)CCC1S(C)(=O)=O    56.5
CC(=O)C1C[C](C(=O)O)CCC1S(C)(=O)=O    CC(=O)C1C[C-](C(=O)O)CCC1S(C)(=O)=O    50.4
CC(=O)C1CC(C([O])=O)CCC1S(C)(=O)=O    CC(=O)C1CC(C(=O)[O-])CCC1S(C)(=O)=O    93.2
CC(=O)C1CC(C(=O)O)CC[C]1S(C)(=O)=O    CC(=O)C1CC(C(=O)O)CC[C-]1S(C)(=O)=O    53.7
[CH2]S(=O)(=O)C1CCC(C(=O)O)CC1C(C)=O  [CH2-]S(=O)(=O)C1CCC(C(=O)O)CC1C(C)=O  60.0
[CH2]C(=O)C1CC(F)CCC1C(N)=O           [CH2-]C(=O)C1CC(F)CCC1C(N)=O           59.7
CC(=O)[C]1CC(F)CCC1C(N)=O             CC(=O)[C-]1CC(F)CCC1C(N)=O             53.9
CC(=O)C1CC(F)CC[C]1C(N)=O             CC(=O)C1CC(F)CC[C-]1C(N)=O             47.8
CC(=O)C1CC(F)CCC1C([NH])=O            CC(=O)C1CC(F)CCC1C([NH-])=O            75.3
[CH2]C(=O)C1CCC(C#N)C(C)C1            [CH2-]C(=O)C1CCC(C#N)C(C)C1            51.8
CC(=O)[C]1CCC(C#N)C(C)C1              CC(=O)[C-]1CCC(C#N)C(C)C1              41.9
CC(=O)C1CC[C](C#N)C(C)C1              CC(=O)C1CC[C-](C#N)C(C)C1              36.3
[CH2]C(=O)C1CCC(C#N)CC1C(N)=O         [CH2-]C(=O)C1CCC(C#N)CC1C(N)=O         62.2
CC(=O)[C]1CCC(C#N)CC1C(N)=O           CC(=O)[C-]1CCC(C#N)CC1C(N)=O           58.6
CC(=O)C1CC[C](C#N)CC1C(N)=O           CC(=O)C1CC[C-](C#N)CC1C(N)=O           37.6
CC(=O)C1CCC(C#N)C[C]1C(N)=O           CC(=O)C1CCC(C#N)C[C-]1C(N)=O           51.5
CC(=O)C1CCC(C#N)CC1C([NH])=O          CC(=O)C1CCC(C#N)CC1C([NH-])=O          79.8
[CH2]C(=O)C1CCC(C(=O)O)CC1N(C)C       [CH2-]C(=O)C1CCC(C(=O)O)CC1N(C)C       49.1
CC(=O)[C]1CCC(C(=O)O)CC1N(C)C         CC(=O)[C-]1CCC(C(=O)O)CC1N(C)C         47.0
CC(=O)C1CC[C](C(=O)O)CC1N(C)C         CC(=O)C1CC[C-](C(=O)O)CC1N(C)C         42.8
CC(=O)C1CCC(C([O])=O)CC1N(C)C         CC(=O)C1CCC(C(=O)[O-])CC1N(C)C         86.7
[CH2]C(=O)C1CCC(C=O)CC1N              [CH2-]C(=O)C1CCC(C=O)CC1N              52.3
CC(=O)[C]1CCC(C=O)CC1N                CC(=O)[C-]1CCC(C=O)CC1N                44.0
CC(=O)C1CC[C](C=O)CC1N                CC(=O)C1CC[C-](C=O)CC1N                44.6
CC(=O)C1CCC(C=O)CC1[NH]               CC(=O)C1CCC(C=O)CC1[NH-]               37.3
[CH2]C(=O)C1CCC(CO)CC1C1CC1           [CH2-]C(=O)C1CCC(CO)CC1C1CC1           47.2
CC(=O)[C]1CCC(CO)CC1C1CC1             CC(=O)[C-]1CCC(CO)CC1C1CC1             37.4
CC(=O)C1CCC(C[O])CC1C1CC1             CC(=O)C1CCC(C[O-])CC1C1CC1             46.5
[CH2]C(=O)C1CCC([N+](=O)[O-])C(Cl)C1  [CH2-]C(=O)C1CCC([N+](=O)[O-])C(Cl)C1  55.4
CC(=O)[C]1CCC([N+](=O)[O-])C(Cl)C1    CC(=O)[C-]1CCC([N+](=O)[O-])C(Cl)C1    48.8
[CH2]C(=O)NC1CC(C(N)=O)CCC1C(C)C      [CH2-]C(=O)NC1CC(C(N)=O)CCC1C(C)C      50.7
CC(=O)[N]C1CC(C(N)=O)CCC1C(C)C        CC(=O)[N-]C1CC(C(N)=O)CCC1C(C)C        76.7
CC(=O)NC1C[C](C(N)=O)CCC1C(C)C        CC(=O)NC1C[C-](C(N)=O)CCC1C(C)C        38.8
CC(=O)NC1CC(C([NH])=O)CCC1C(C)C       CC(=O)NC1CC(C([NH-])=O)CCC1C(C)C       74.8
[CH2]C(=O)NC1CC(CN)CCC1OC(C)=O        [CH2-]C(=O)NC1CC(CN)CCC1OC(C)=O        43.1
CC(=O)[N]C1CC(CN)CCC1OC(C)=O          CC(=O)[N-]C1CC(CN)CCC1OC(C)=O          68.5
CC(=O)NC1CC(C[NH])CCC1OC(C)=O         CC(=O)NC1CC(C[NH-])CCC1OC(C)=O         26.6
[CH2]C(=O)OC1CCC(CN)CC1NC(C)=O        [CH2-]C(=O)OC1CCC(CN)CC1NC(C)=O        56.6